## Computed bonds broken and formed (isolated molecules, 298.15 K, bond dissociation enthalpies in kJ/mol, ±2 kJ/mol)

CC(C)CC(C)CCO + bromine, BrBr -> CC(C)Br + CC(CBr)CCO
Broken: C-C in CC(C)CC(C)CCO 363, Br-Br in bromine, BrBr 192
Formed: C-Br in CC(C)Br 298, C-Br in CC(CBr)CCO 302
ΔH = 555 - 600 = -45 kJ/mol

COCC(F)F + bromine, BrBr -> FC(F)Br + COCBr
Broken: C-C in COCC(F)F 378, Br-Br in bromine, BrBr 192
Formed: C-Br in FC(F)Br 293, C-Br in COCBr 290
ΔH = 570 - 583 = -13 kJ/mol